# Calculated conformers (isolated molecules, atoms numbered as in the SMILES, hydrogens last, from a machine-learned potential, ±0.4 kJ/mol)

## CS[C@@H]1[C@@H]2C[C@@H]([Si](C)(C)C)CCC[C@H]2OCNC[C@@H]1NC(C)=O

conformer  shape                                                                                                                ΔE (kJ/mol)
1          C1-S2-C3-C4 -154°; C5-C6-Si7-C8 61°; C18-C19-N20-C21 129°; C19-N20-C21-C22 168°; hydrogen bond N20-H···O15 2.00 Å    0.0
2          C1-S2-C3-C4 -155°; C5-C6-Si7-C8 -179°; C18-C19-N20-C21 128°; C19-N20-C21-C22 170°; hydrogen bond N20-H···O15 1.99 Å  0.1
3          C1-S2-C3-C4 -59°; C5-C6-Si7-C8 -170°; C18-C19-N20-C21 119°; C19-N20-C21-C22 -171°                                    19.3

## CS[C@@H]1[C@@H]2C[C@@H]([Si](C)(C)C)CCC[C@H]2OCNC[C@H]1NC(C)=O

conformer  shape                                                                               ΔE (kJ/mol)
1          C1-S2-C3-C4 -149°; C5-C6-Si7-C8 -167°; C18-C19-N20-C21 -78°; C19-N20-C21-C22 -170°  0.0
2          C1-S2-C3-C4 -82°; C5-C6-Si7-C8 -60°; C18-C19-N20-C21 -81°; C19-N20-C21-C22 -178°    6.1
3          C1-S2-C3-C4 -137°; C5-C6-Si7-C8 69°; C18-C19-N20-C21 -158°; C19-N20-C21-C22 -173°   8.3
4          C1-S2-C3-C4 -79°; C5-C6-Si7-C8 -50°; C18-C19-N20-C21 -78°; C19-N20-C21-C22 -175°    16.8

## CS[C@@H]1[C@@H]2C[C@H]([Si](C)(C)C)CCC[C@H]2OCNC[C@H]1NC(C)=O

conformer  shape                                                                              ΔE (kJ/mol)
1          C1-S2-C3-C4 -74°; C5-C6-Si7-C8 49°; C18-C19-N20-C21 -76°; C19-N20-C21-C22 -172°    0.0
2          C1-S2-C3-C4 -74°; C5-C6-Si7-C8 172°; C18-C19-N20-C21 -75°; C19-N20-C21-C22 -176°   0.2
3          C1-S2-C3-C4 86°; C5-C6-Si7-C8 51°; C18-C19-N20-C21 -77°; C19-N20-C21-C22 -176°     3.0
4          C1-S2-C3-C4 -128°; C5-C6-Si7-C8 51°; C18-C19-N20-C21 -155°; C19-N20-C21-C22 -178°  3.1
5          C1-S2-C3-C4 -110°; C5-C6-Si7-C8 65°; C18-C19-N20-C21 68°; C19-N20-C21-C22 175°     14.8

## C[Si](C)(C)c1c(Oc2cncc([N+](=O)[O-])n2)ccc2cnccc12

conformer  shape                                                                        ΔE (kJ/mol)
1          C1-Si2-C5-C6 -121°; C5-C6-O7-C8 -99°; C6-O7-C8-C9 -172°; C11-C12-N13-O14 3°  0.0
2          C1-Si2-C5-C6 1°; C5-C6-O7-C8 -109°; C6-O7-C8-C9 -173°; C11-C12-N13-O14 176°  0.1
3          C1-Si2-C5-C6 67°; C5-C6-O7-C8 118°; C6-O7-C8-C9 171°; C11-C12-N13-O14 179°   2.2

## CCO[C@@]1(C#N)CC[C@@H](OC)[C@@]1(S)C(C)=O

conformer  shape                                                                                                ΔE (kJ/mol)
1          C1-C2-O3-C4 -175°; C2-O3-C4-C5 -44°; C8-C9-O10-C11 -78°; C9-C12-S13-H30 -171°; C9-C12-C14-C15 -38°   0.0
2          C1-C2-O3-C4 178°; C2-O3-C4-C5 -62°; C8-C9-O10-C11 -71°; C9-C12-S13-H30 -162°; C9-C12-C14-C15 -143°   2.0
3          C1-C2-O3-C4 164°; C2-O3-C4-C5 -64°; C8-C9-O10-C11 -97°; C9-C12-S13-H30 63°; C9-C12-C14-C15 147°      4.5
4          C1-C2-O3-C4 -178°; C2-O3-C4-C5 -54°; C8-C9-O10-C11 -118°; C9-C12-S13-H30 -166°; C9-C12-C14-C15 158°  4.8
5          C1-C2-O3-C4 -174°; C2-O3-C4-C5 54°; C8-C9-O10-C11 -78°; C9-C12-S13-H30 134°; C9-C12-C14-C15 48°      9.0

## CCO[C@@]1(C#N)CC[C@@H](OC)[C@]1(S)C(C)=O

conformer  shape                                                                                               ΔE (kJ/mol)
1          C1-C2-O3-C4 178°; C2-O3-C4-C5 -63°; C8-C9-O10-C11 -120°; C9-C12-S13-H30 -41°; C9-C12-C14-C15 -168°  0.0
2          C1-C2-O3-C4 176°; C2-O3-C4-C5 -65°; C8-C9-O10-C11 -158°; C9-C12-S13-H30 -25°; C9-C12-C14-C15 -171°  0.6
3          C1-C2-O3-C4 176°; C2-O3-C4-C5 -65°; C8-C9-O10-C11 -140°; C9-C12-S13-H30 -35°; C9-C12-C14-C15 -170°  0.9
4          C1-C2-O3-C4 175°; C2-O3-C4-C5 -65°; C8-C9-O10-C11 -161°; C9-C12-S13-H30 165°; C9-C12-C14-C15 -168°  2.2
5          C1-C2-O3-C4 -178°; C2-O3-C4-C5 -54°; C8-C9-O10-C11 -70°; C9-C12-S13-H30 161°; C9-C12-C14-C15 49°    7.7